**Computed conformers (gas phase, atoms numbered as in the SMILES, hydrogens last, machine-learned potential, ±0.1 kcal/mol)**

N#C[C@H]1CCC[C@H]1C(N)=O

| conformer | shape | ΔE (kcal/mol) |
| --- | --- | --- |
| 1 | C6-C7-C8-N9 -162°; C7-C8-N9-H19 -19° | 0.00 |
| 2 | C6-C7-C8-N9 52°; C7-C8-N9-H19 172° | 1.26 |
| 3 | C6-C7-C8-N9 -11°; C7-C8-N9-H19 14° | 1.71 |
| 4 | C6-C7-C8-N9 179°; C7-C8-N9-H19 -169° | 2.64 |

N#C[C@H]1CCC[C@@H]1C=O

| conformer | shape | ΔE (kcal/mol) |
| --- | --- | --- |
| 1 | C6-C7-C8-O9 -119° | 0.00 |
| 2 | C6-C7-C8-O9 3° | 1.08 |
| 3 | C6-C7-C8-O9 116° | 2.10 |

N#C[C@H]1CCC[C@H]1Cc1ccccc1

| conformer | shape | ΔE (kcal/mol) |
| --- | --- | --- |
| 1 | C6-C7-C8-C9 180°; C7-C8-C9-C10 -100° | 0.00 |
| 2 | C6-C7-C8-C9 -64°; C7-C8-C9-C10 -81° | 1.11 |
| 3 | C6-C7-C8-C9 56°; C7-C8-C9-C10 -83° | 2.40 |
| 4 | C6-C7-C8-C9 54°; C7-C8-C9-C10 -89° | 2.93 |

N#C[C@H]1CCC[C@H]1Cl

| conformer | shape | ΔE (kcal/mol) |
| --- | --- | --- |
| 1 | differs in other angles | 0.00 |
| 2 | differs in other angles | 0.75 |

N#C[C@H]1CCC[C@@H]1Cl

| conformer | shape | ΔE (kcal/mol) |
| --- | --- | --- |
| 1 | differs in other angles | 0.00 |
| 2 | differs in other angles | 1.06 |

N#C[C@H]1CCC[C@H]1ON=O

| conformer | shape | ΔE (kcal/mol) |
| --- | --- | --- |
| 1 | C6-C7-O8-N9 -147°; C7-O8-N9-O10 -177° | 0.00 |
| 2 | C6-C7-O8-N9 -150°; C7-O8-N9-O10 -178° | 1.16 |
| 3 | C6-C7-O8-N9 32°; C7-O8-N9-O10 178° | 2.68 |
| 4 | C6-C7-O8-N9 38°; C7-O8-N9-O10 176° | 3.61 |